Bond dissociation enthalpy by substituent (computed, gas phase, 298.15 K, ±2 kJ/mol):

substituent	molecule	product	bond dissociation enthalpy (kJ/mol)
4-fluorophenyl	Fc1ccc(C(F)Cc2ccccc2)cc1	Fc1ccc(C(F)[CH]c2ccccc2)cc1 + [H]	381
4-aminophenyl	Nc1ccc(C(F)Cc2ccccc2)cc1	Nc1ccc(C(F)[CH]c2ccccc2)cc1 + [H]	382
H	FCCc1ccccc1	FC[CH]c1ccccc1 + [H]	376
isopropyl	CC(C)C(F)Cc1ccccc1	CC(C)C(F)[CH]c1ccccc1 + [H]	373
4-chlorophenyl	FC(Cc1ccccc1)c1ccc(Cl)cc1	FC([CH]c1ccccc1)c1ccc(Cl)cc1 + [H]	381
phenoxy	FC(Cc1ccccc1)Oc1ccccc1	FC([CH]c1ccccc1)Oc1ccccc1 + [H]	381
acetoxy	CC(=O)OC(F)Cc1ccccc1	CC(=O)OC(F)[CH]c1ccccc1 + [H]	381
fluoro	FC(F)Cc1ccccc1	FC(F)[CH]c1ccccc1 + [H]	384
chloro	FC(Cl)Cc1ccccc1	FC(Cl)[CH]c1ccccc1 + [H]	376

substituent	molecule	product	bond dissociation enthalpy (kJ/mol)
methylsulfonyl	COC(O)C(=O)OCS(C)(=O)=O	CO[CH]C(=O)OCS(C)(=O)=O + [OH]	375
methylthio	COC(O)C(=O)OCSC	CO[CH]C(=O)OCSC + [OH]	377
fluoro	COC(O)C(=O)OCF	CO[CH]C(=O)OCF + [OH]	374
acetoxy	COC(O)C(=O)OCOC(C)=O	CO[CH]C(=O)OCOC(C)=O + [OH]	379
phenyl	COC(O)C(=O)OCc1ccccc1	CO[CH]C(=O)OCc1ccccc1 + [OH]	379
vinyl	C=CCOC(=O)C(O)OC	C=CCOC(=O)[CH]OC + [OH]	380
benzyl	COC(O)C(=O)OCCc1ccccc1	CO[CH]C(=O)OCCc1ccccc1 + [OH]	381
cyclopropyl	COC(O)C(=O)OCC1CC1	CO[CH]C(=O)OCC1CC1 + [OH]	381
cyano	COC(O)C(=O)OCC#N	CO[CH]C(=O)OCC#N + [OH]	373
methoxy	COCOC(=O)C(O)OC	CO[CH]C(=O)OCOC + [OH]	380
ethynyl	C#CCOC(=O)C(O)OC	C#CCOC(=O)[CH]OC + [OH]	378
H	COC(=O)C(O)OC	CO[CH]C(=O)OC + [OH]	379
acetyl	COC(O)C(=O)OCC(C)=O	CO[CH]C(=O)OCC(C)=O + [OH]	379
acetamido	COC(O)C(=O)OCNC(C)=O	CO[CH]C(=O)OCNC(C)=O + [OH]	376
chloro	COC(O)C(=O)OCCl	CO[CH]C(=O)OCCl + [OH]	374
nitro	COC(O)C(=O)OC[N+](=O)[O-]	CO[CH]C(=O)OC[N+](=O)[O-] + [OH]	371
carboxy	COC(O)C(=O)OCC(=O)O	CO[CH]C(=O)OCC(=O)O + [OH]	377
carbamoyl	COC(O)C(=O)OCC(N)=O	CO[CH]C(=O)OCC(N)=O + [OH]	383
methoxycarbonyl	COC(=O)COC(=O)C(O)OC	CO[CH]C(=O)OCC(=O)OC + [OH]	379
ethyl	CCCOC(=O)C(O)OC	CCCOC(=O)[CH]OC + [OH]	382

substituent	molecule	product	bond dissociation enthalpy (kJ/mol)
H	CCCOC(F)(F)F	[CH3] + [CH2]COC(F)(F)F	382
bromo	FC(F)(F)OCCCBr	[CH2]COC(F)(F)F + [CH2]Br	382
amino	NCCCOC(F)(F)F	[CH2]N + [CH2]COC(F)(F)F	352
formyl	O=CCCCOC(F)(F)F	[CH2]C=O + [CH2]COC(F)(F)F	354
4-chlorophenyl	FC(F)(F)OCCCc1ccc(Cl)cc1	[CH2]COC(F)(F)F + [CH2]c1ccc(Cl)cc1	332
allyl	C=CCCCCOC(F)(F)F	[CH2]CC=C + [CH2]COC(F)(F)F	381
methoxymethyl	COCCCCOC(F)(F)F	[CH2]COC + [CH2]COC(F)(F)F	385
chloro	FC(F)(F)OCCCCl	[CH2]COC(F)(F)F + [CH2]Cl	377
dihydroxyboryl	OB(O)CCCOC(F)(F)F	[CH2]B(O)O + [CH2]COC(F)(F)F	361